Isomers, calculated (isolated molecules, 298.15 K)

C16H19N (±1.1 kJ/mol)

isomer	ΔH relative to the lowest isomer listed (kJ/mol)
C(#CC1C[C@@H]2CCCC[C@H]2C1)c1ccccn1	0.0
C(#C[C@@H]1C[C@H]2CCCC[C@H]2C1)c1ccccn1	3.5
C(#C[C@H]1C[C@H]2CCCC[C@H]2C1)c1ccccn1	4.0

C12H15NO2 (±1 kJ/mol)

isomer	ΔH relative to the lowest isomer listed (kJ/mol)
C/N=C(/Cc1ccc(C)cc1)C(=O)OC	0.0
C/N=C(\Cc1ccc(C)cc1)C(=O)OC	2.4

C10H9NO3S (±3 kJ/mol)

isomer	ΔH relative to the lowest isomer listed (kJ/mol)
CS(=O)(=O)c1coc(-c2ccccc2)n1	89.6
CS(=O)(=O)c1cc(-c2ccccc2)on1	201.1
NS(=O)(=O)c1ccc2cc(O)ccc2c1	0.0

C11H18S (±0.9 kJ/mol)

isomer	ΔH relative to the lowest isomer listed (kJ/mol)
C1CC[C@@H]2SC[C@@H]3CC[C@H]3[C@@H]2C1	20.2
C1CC[C@@H]2SC[C@H]3CC[C@@H]3[C@@H]2C1	18.7
C1CC[C@@H]2SC[C@@H]3CC[C@@H]3[C@H]2C1	0.0
C1CC[C@@H]2SC[C@@H]3CC[C@@H]3[C@@H]2C1	17.7